## Computed enthalpies of isomers (gas phase, 298.15 K)

### C11H22N2O2 (±3 kJ/mol)

isomer: enthalpy above the lowest of these (kJ/mol)
CC(C)(C)[C@@H]1C[C@H](/C=N/O)C[C@@](N)(O)C1: 19
CO[C@@H]1CCC[C@@H]2N[C@H](CO)NC[C@H]2C1: 0

### C6H7BrN4 (±2 kJ/mol)

C[C@@H](CC#N)c1n[nH]c(Br)n1: 0
Br[C@@H]1NCCc2ncnnc21: 57

### C9H13Cl (±0.8 kJ/mol)

C=CC[C@@H]1C[C@@H]1/C=C/CCl: 3
C=CC[C@@H]1C[C@H]1/C=C/CCl: 0
C=CC[C@@H]1C[C@H]1/C=C\CCl: 1
C=CC[C@@H]1C[C@@H]1/C=C\CCl: 7

### C13H18N2O (±1.1 kJ/mol)

CC(=O)N/C=C\N(C)Cc1ccc(C)cc1: 0
CC(=O)N/C=C/N(C)Cc1ccc(C)cc1: 11

### C7H9NO3 (±0.9 kJ/mol)

CC(=O)[C@@H]1C(=O)N[C@H]1[C@H]1CO1: 0
CC(=O)[C@@H]1C(=O)N[C@@H]1[C@@H]1CO1: 6
CC(=O)[C@@H]1C(=O)N[C@H]1[C@@H]1CO1: 0
CC(=O)[C@@H]1C(=O)N[C@@H]1[C@H]1CO1: 4

### C17H25N3O (±4 kJ/mol)

CC(=O)[C@@]12CCCC[C@H](Cc3ncncn3)[C@@H]1CCCC2: 0
CC[C@@H]1CCC[C@]1(/N=N/C1CCCC1)Oc1cccnc1: 169
CNc1c(C(C)(C)CC#N)ccc(NC(C)C)c1C(C)=O: 57
CO[C@@H]1CC[C@]2(NN)C[C@@H](/C=N\c3cccc(C)c3)[C@@H]2C1: 252
O=C(N[C@H]1CC[C@@H](CCC2CCC2)CC1)c1cccnn1: 113

### C12H22N4O2P2S (±1.3 kJ/mol)

C=Cc1snnc1[P@@](C)C[C@H](O[P@@](C)CN(C)C)C(N)=O: 6
C=Cc1snnc1[P@@](C)C[C@@H](O[P@](C)CN(C)C)C(N)=O: 13
C=Cc1snnc1[P@@](C)C[C@H](O[P@](C)CN(C)C)C(N)=O: 14
C=Cc1snnc1[P@@](C)C[C@@H](O[P@@](C)CN(C)C)C(N)=O: 0

### C10H15N5O3 (±1.2 kJ/mol)

NC(=O)[C@@H]1C[C@@H]2CC[C@H](Oc3ncon3)[C@]2(N)N1: 0
NC(=O)[C@@H]1C[C@@H]2CC[C@@H](Oc3ncon3)[C@]2(N)N1: 2
NC(=O)[C@@H]1C[C@@H]2CC[C@H](Oc3ncon3)[C@@]2(N)N1: 46
NC(=O)[C@@H]1C[C@@H]2CC[C@@H](Oc3ncon3)[C@@]2(N)N1: 46